**Conformers (calculated, gas phase, atoms numbered as in the SMILES, hydrogens last, ±0.1 kcal/mol)**

CC(=O)N[C@H]1CC[C@@H]2N[C@]12[C@H](C)c1cocc1C(F)(F)F:

| conformer | shape | relative energy (kcal/mol) |
| --- | --- | --- |
| 1 | C1-C2-N4-C5 -178°; C2-N4-C5-C6 -62°; N9-C10-C11-C12 49°; C10-C11-C13-C14 35°; C16-C17-C18-F19 4° | 0.00 |
| 2 | C1-C2-N4-C5 -178°; C2-N4-C5-C6 133°; N9-C10-C11-C12 45°; C10-C11-C13-C14 33°; C16-C17-C18-F19 1° | 0.19 |
| 3 | C1-C2-N4-C5 179°; C2-N4-C5-C6 117°; N9-C10-C11-C12 25°; C10-C11-C13-C14 -124°; C16-C17-C18-F19 112° | 2.30 |
| 4 | C1-C2-N4-C5 5°; C2-N4-C5-C6 117°; N9-C10-C11-C12 49°; C10-C11-C13-C14 44°; C16-C17-C18-F19 -118° | 2.57 |
| 5 | C1-C2-N4-C5 179°; C2-N4-C5-C6 -63°; N9-C10-C11-C12 34°; C10-C11-C13-C14 -127°; C16-C17-C18-F19 -133° | 3.05 |

C/N=C/Cc1ccc(C)cc1:

| conformer | shape | relative energy (kcal/mol) |
| --- | --- | --- |
| 1 | N2-C3-C4-C5 115°; C3-C4-C5-C6 -66° | 0.00 |
| 2 | N2-C3-C4-C5 -117°; C3-C4-C5-C6 66° | 0.01 |
| 3 | N2-C3-C4-C5 -116°; C3-C4-C5-C6 68° | 0.02 |
| 4 | N2-C3-C4-C5 0°; C3-C4-C5-C6 -78° | 1.71 |
| 5 | N2-C3-C4-C5 2°; C3-C4-C5-C6 107° | 1.75 |

C/N=C\Cc1ccc(C)cc1:

| conformer | shape | relative energy (kcal/mol) |
| --- | --- | --- |
| 1 | N2-C3-C4-C5 180°; C3-C4-C5-C6 -97° | 0.00 |
| 2 | N2-C3-C4-C5 -117°; C3-C4-C5-C6 -124° | 0.29 |
| 3 | N2-C3-C4-C5 126°; C3-C4-C5-C6 104° | 0.40 |
| 4 | N2-C3-C4-C5 101°; C3-C4-C5-C6 70° | 0.75 |

C=Cc1cccc(-c2ccccc2)c1C1CC1:

| conformer | shape | relative energy (kcal/mol) |
| --- | --- | --- |
| 1 | C1-C2-C3-C4 30°; C6-C7-C8-C9 -51°; C7-C14-C15-C16 -50° | 0.00 |
| 2 | C1-C2-C3-C4 31°; C6-C7-C8-C9 52°; C7-C14-C15-C16 44° | 0.33 |
| 3 | C1-C2-C3-C4 150°; C6-C7-C8-C9 -126°; C7-C14-C15-C16 122° | 1.73 |

C#CCC/N=C(/Cc1ccc(N)cc1)OC:

| conformer | shape | relative energy (kcal/mol) |
| --- | --- | --- |
| 1 | C2-C3-C4-N5 179°; C3-C4-N5-C6 -180°; N5-C6-C7-C8 -105°; C6-C7-C8-C9 -139°; C10-C11-N12-H26 157° | 0.00 |
| 2 | C2-C3-C4-N5 65°; C3-C4-N5-C6 -156°; N5-C6-C7-C8 -101°; C6-C7-C8-C9 43°; C10-C11-N12-H26 27° | 0.15 |
| 3 | C2-C3-C4-N5 66°; C3-C4-N5-C6 -107°; N5-C6-C7-C8 -104°; C6-C7-C8-C9 -135°; C10-C11-N12-H26 -156° | 0.21 |
| 4 | C2-C3-C4-N5 -177°; C3-C4-N5-C6 -84°; N5-C6-C7-C8 -104°; C6-C7-C8-C9 45°; C10-C11-N12-H26 156° | 0.26 |
| 5 | C2-C3-C4-N5 -59°; C3-C4-N5-C6 -79°; N5-C6-C7-C8 -103°; C6-C7-C8-C9 -138°; C10-C11-N12-H26 -28° | 0.50 |

C#CCC/N=C(\Cc1ccc(N)cc1)OC:

| conformer | shape | relative energy (kcal/mol) |
| --- | --- | --- |
| 1 | C2-C3-C4-N5 -178°; C3-C4-N5-C6 -104°; N5-C6-C7-C8 70°; C6-C7-C8-C9 -121°; C10-C11-N12-H26 156° | 0.00 |
| 2 | C2-C3-C4-N5 67°; C3-C4-N5-C6 -110°; N5-C6-C7-C8 -77°; C6-C7-C8-C9 134°; C10-C11-N12-H26 28° | 0.75 |
| 3 | C2-C3-C4-N5 -67°; C3-C4-N5-C6 111°; N5-C6-C7-C8 73°; C6-C7-C8-C9 -139°; C10-C11-N12-H26 -28° | 0.77 |
| 4 | C2-C3-C4-N5 -180°; C3-C4-N5-C6 -173°; N5-C6-C7-C8 -75°; C6-C7-C8-C9 127°; C10-C11-N12-H26 -156° | 1.09 |
| 5 | C2-C3-C4-N5 -180°; C3-C4-N5-C6 -169°; N5-C6-C7-C8 -73°; C6-C7-C8-C9 127°; C10-C11-N12-H26 27° | 1.15 |